# Conformers of FC(F)(F)O[C@H]1C=C[C@@H](c2cccs2)C=C1 (calculated, isolated molecules, atoms numbered as in the SMILES, hydrogens last, ±0.4 kJ/mol)

conformer,shape,ΔE (kJ/mol)
1,F1-C2-O5-C6 -177°; C2-O5-C6-C7 105°; C8-C9-C10-C11 -114°,0.0
2,F1-C2-O5-C6 -177°; C2-O5-C6-C7 105°; C8-C9-C10-C11 67°,1.1
3,F1-C2-O5-C6 -180°; C2-O5-C6-C7 118°; C8-C9-C10-C11 63°,1.3
4,F1-C2-O5-C6 -50°; C2-O5-C6-C7 -53°; C8-C9-C10-C11 63°,7.9
5,F1-C2-O5-C6 61°; C2-O5-C6-C7 -65°; C8-C9-C10-C11 -118°,8.0